## Reaction thermochemistry (calculated, gas phase, 298.15 K, ±2 kJ/mol)

| reaction | type | heat of reaction (kJ/mol) |
| --- | --- | --- |
| CP(C)C(CF)N=O + methane, C = CCF + CP(C)CN=O | exchange of groups with methane | 10.1 |
| CP(C)CCN=O + chlorine, ClCl = CP(CCl)CCN=O + hydrogen chloride, Cl | chlorination of a saturated carbon | -111.9 |